Electron affinities of radicals, computed (gas phase, 298.15 K, ±0.6 kcal/mol)

radical: anion; electron affinity (kcal/mol)
- CC(C)c1ccc2c(c1)[N]C=C2Br: CC(C)c1ccc2c(Br)c[n-]c2c1; 60.7